# Computed enthalpies of homolysis of CC(C)CCCCC(N)=O (gas phase, 298.15 K, from a machine-learned potential, ±2 kJ/mol)

bond: radicals formed; enthalpy of homolysis (kJ/mol)
- C-C: [CH2]CCC(C)C + [CH2]C(N)=O; 362
- C-C: isopropyl radical (C[CH]C) + [CH2]CCCC(N)=O; 366
- C-C: [CH2]CCCC(C)C + N[C]=O; 367
- C-C: methyl radical ([CH3]) + C[CH]CCCCC(N)=O; 368
- C-C: [CH2]C(C)C + [CH2]CCC(N)=O; 373
- C-C: [CH2]CC(C)C + [CH2]CC(N)=O; 374
- C-H: CC(C)CCC[CH]C(N)=O + hydrogen atom ([H]); 394
- C-H: C[C](C)CCCCC(N)=O + hydrogen atom ([H]); 403
- C-H: CC(C)C[CH]CCC(N)=O + hydrogen atom ([H]); 413
- C-N: CC(C)CCCC[C]=O + amino radical ([NH2]); 413
- C-H: CC(C)[CH]CCCC(N)=O + hydrogen atom ([H]); 414
- C-H: CC(C)CC[CH]CC(N)=O + hydrogen atom ([H]); 416
- C-H: [CH2]C(C)CCCCC(N)=O + hydrogen atom ([H]); 426
- N-H: CC(C)CCCCC([NH])=O + hydrogen atom ([H]); 469